**Calculated electron affinities of radicals (gas phase, 298.15 K, from a machine-learned potential, ±0.5 kcal/mol)**

radical: anion | electron affinity (kcal/mol)
[CH2]C(=O)OC(C)=NC: [CH2-]C(=O)OC(C)=NC | 53.5